Reaction enthalpies from bond strengths (computed, isolated molecules, 298.15 K, bond dissociation enthalpies in kJ/mol, machine-learned potential, ±2 kJ/mol)

NCc1nccc(Cl)n1 + bromine, BrBr → NCc1ncc(Br)c(Cl)n1 + hydrogen bromide, Br
Broken: C-H in NCc1nccc(Cl)n1 486, Br-Br in bromine, BrBr 192
Formed: C-Br in NCc1ncc(Br)c(Cl)n1 343, H-Br in hydrogen bromide, Br 365
ΔH = 678 - 708 = -30 kJ/mol